Computed proton affinities (gas phase, 298.15 K, from a machine-learned potential, ±2 kJ/mol)

**C=CCC(=O)N(C)Cc1ccc(N)cc1**

ion formed                      atom  proton affinity (kJ/mol)
C=CCC(=[OH+])N(C)Cc1ccc(N)cc1   O     942.3
C=CCC(=O)N(C)Cc1ccc([NH3+])cc1  N     887.4

**C=CCCC(=O)N(C)C[Si](C)(C)C**

ion formed                      atom  proton affinity (kJ/mol)
C=CCCC(=[OH+])N(C)C[Si](C)(C)C  O     957.3